Enthalpies of isomers of C7H12O2S, calculated (gas phase, 298.15 K, ±0.009 eV)

isomer,ΔH relative to the lowest isomer listed (eV)
CO[C@H]1C[C@H]1/C=C/[S@@](C)=O,0.000
CO[C@H]1C[C@H]1/C=C/[S@](C)=O,0.003
CO[C@H]1C[C@@H]1/C=C/[S@](C)=O,0.009
CO[C@H]1C[C@H]1/C=C\[S@@](C)=O,0.104